Effects of one substituent (computed, gas phase, 298.15 K, ±2 kJ/mol)

Bond dissociation enthalpy:

{"substituent": "cyclopropyl", "molecule": "CC(C)(CN)CC1CC1", "product": "[CH2]C(C)(CN)CC1CC1 + [H]", "bond_dissociation_enthalpy_kj_per_mol": 426}
{"substituent": "acetoxy", "molecule": "CC(=O)OCC(C)(C)CN", "product": "[CH2]C(C)(CN)COC(C)=O + [H]", "bond_dissociation_enthalpy_kj_per_mol": 429}
{"substituent": "cyano", "molecule": "CC(C)(CN)CC#N", "product": "[CH2]C(C)(CN)CC#N + [H]", "bond_dissociation_enthalpy_kj_per_mol": 428}
{"substituent": "carbamoyl", "molecule": "CC(C)(CN)CC(N)=O", "product": "[CH2]C(C)(CN)CC(N)=O + [H]", "bond_dissociation_enthalpy_kj_per_mol": 429}
{"substituent": "formyl", "molecule": "CC(C)(CN)CC=O", "product": "[CH2]C(C)(CN)CC=O + [H]", "bond_dissociation_enthalpy_kj_per_mol": 428}
{"substituent": "dimethylamino", "molecule": "CN(C)CC(C)(C)CN", "product": "[CH2]C(C)(CN)CN(C)C + [H]", "bond_dissociation_enthalpy_kj_per_mol": 426}
{"substituent": "acetamido", "molecule": "CC(=O)NCC(C)(C)CN", "product": "[CH2]C(C)(CN)CNC(C)=O + [H]", "bond_dissociation_enthalpy_kj_per_mol": 425}
{"substituent": "methoxy", "molecule": "COCC(C)(C)CN", "product": "[CH2]C(C)(CN)COC + [H]", "bond_dissociation_enthalpy_kj_per_mol": 427}

Hydrolysis of the C(=O)-N bond with O:

{"substituent": "cyano", "molecule": "N#CCNC(=O)C(N)C#N", "product": "N#CC(N)C(=O)O + N#CCN", "reaction_enthalpy_kj_per_mol": 25}
{"substituent": "chloro", "molecule": "N#CC(N)C(=O)NCCl", "product": "N#CC(N)C(=O)O + NCCl", "reaction_enthalpy_kj_per_mol": 18}
{"substituent": "amino", "molecule": "N#CC(N)C(=O)NCN", "product": "N#CC(N)C(=O)O + NCN", "reaction_enthalpy_kj_per_mol": 41}
{"substituent": "H", "molecule": "CNC(=O)C(N)C#N", "product": "CN + N#CC(N)C(=O)O", "reaction_enthalpy_kj_per_mol": 42}
{"substituent": "carboxy", "molecule": "N#CC(N)C(=O)NCC(=O)O", "product": "N#CC(N)C(=O)O + NCC(=O)O", "reaction_enthalpy_kj_per_mol": 36}
{"substituent": "aminomethyl", "molecule": "N#CC(N)C(=O)NCCN", "product": "N#CC(N)C(=O)O + NCCN", "reaction_enthalpy_kj_per_mol": 45}
{"substituent": "methylthio", "molecule": "CSCNC(=O)C(N)C#N", "product": "CSCN + N#CC(N)C(=O)O", "reaction_enthalpy_kj_per_mol": 38}
{"substituent": "ethyl", "molecule": "CCCNC(=O)C(N)C#N", "product": "CCCN + N#CC(N)C(=O)O", "reaction_enthalpy_kj_per_mol": 44}

Loss of carbon dioxide:

{"substituent": "chloro", "molecule": "O=C(O)C(Cl)NC(F)F", "product": "FC(F)NCCl + O=C=O", "reaction_enthalpy_kj_per_mol": -40}
{"substituent": "phenyl", "molecule": "O=C(O)C(NC(F)F)c1ccccc1", "product": "FC(F)NCc1ccccc1 + O=C=O", "reaction_enthalpy_kj_per_mol": -28}
{"substituent": "trimethylsilyl", "molecule": "C[Si](C)(C)C(NC(F)F)C(=O)O", "product": "C[Si](C)(C)CNC(F)F + O=C=O", "reaction_enthalpy_kj_per_mol": -14}
{"substituent": "silyl", "molecule": "O=C(O)C([SiH3])NC(F)F", "product": "FC(F)NC[SiH3] + O=C=O", "reaction_enthalpy_kj_per_mol": -22}
{"substituent": "benzyl", "molecule": "O=C(O)C(Cc1ccccc1)NC(F)F", "product": "FC(F)NCCc1ccccc1 + O=C=O", "reaction_enthalpy_kj_per_mol": -26}
{"substituent": "2-oxopropyl", "molecule": "CC(=O)CC(NC(F)F)C(=O)O", "product": "CC(=O)CCNC(F)F + O=C=O", "reaction_enthalpy_kj_per_mol": -29}
{"substituent": "vinyl", "molecule": "C=CC(NC(F)F)C(=O)O", "product": "C=CCNC(F)F + O=C=O", "reaction_enthalpy_kj_per_mol": -29}
{"substituent": "H", "molecule": "O=C(O)CNC(F)F", "product": "CNC(F)F + O=C=O", "reaction_enthalpy_kj_per_mol": -27}